# Torsional profiles of NC(=O)c1cnco1, calculated (gas phase, the rest relaxed at each angle, atoms numbered as in the SMILES, hydrogens last, ±0.1 kcal/mol)

N1-C2-C4-C5 angle (degrees): energy (kcal/mol)
- 0: 2.8
- 15: 2.7
- 30: 3.0
- 45: 3.8
- 60: 4.9
- 75: 6.2
- 90: 7.1
- 105: 6.4
- 120: 4.4
- 135: 2.6
- 150: 1.1
- 165: 0.3
- 180: 0.0
- 195: 0.3
- 210: 1.1
- 225: 2.6
- 240: 4.4
- 255: 6.4
- 270: 7.1
- 285: 6.2
- 300: 4.9
- 315: 3.8
- 330: 3.0
- 345: 2.7